Computed conformers (isolated molecules, atoms numbered as in the SMILES, hydrogens last, ±0.1 kcal/mol):

CC(=O)NNC(=O)NP(C)C:

conformer	shape	relative energy (kcal/mol)
1	C1-C2-N4-N5 166°; C2-N4-N5-C6 -60°; N4-N5-C6-O7 -31°; N5-C6-N8-P9 -29°; C6-N8-P9-C10 -97°	0.00
2	C1-C2-N4-N5 -172°; C2-N4-N5-C6 123°; N4-N5-C6-O7 15°; N5-C6-N8-P9 -177°; C6-N8-P9-C10 -52°	1.66
3	C1-C2-N4-N5 174°; C2-N4-N5-C6 -130°; N4-N5-C6-O7 -16°; N5-C6-N8-P9 -4°; C6-N8-P9-C10 119°	1.69
4	C1-C2-N4-N5 173°; C2-N4-N5-C6 -131°; N4-N5-C6-O7 -16°; N5-C6-N8-P9 3°; C6-N8-P9-C10 49°	3.44
5	C1-C2-N4-N5 179°; C2-N4-N5-C6 -83°; N4-N5-C6-O7 -144°; N5-C6-N8-P9 180°; C6-N8-P9-C10 53°; hydrogen bond N8-H···O3 2.11 Å	3.82

CC(=O)NNC(=O)NS(C)(=O)=O:

conformer	shape	relative energy (kcal/mol)
1	C1-C2-N4-N5 170°; C2-N4-N5-C6 -64°; N4-N5-C6-O7 -24°; N5-C6-N8-S9 -39°; C6-N8-S9-C10 -63°; hydrogen bond N5-H···O12 1.98 Å	0.00
2	C1-C2-N4-N5 174°; C2-N4-N5-C6 -146°; N4-N5-C6-O7 -9°; N5-C6-N8-S9 8°; C6-N8-S9-C10 72°; hydrogen bond N5-H···O12 2.10 Å	4.26
3	C1-C2-N4-N5 -18°; C2-N4-N5-C6 -82°; N4-N5-C6-O7 7°; N5-C6-N8-S9 -18°; C6-N8-S9-C10 -69°; hydrogen bond N5-H···O12 2.02 Å	4.41
4	C1-C2-N4-N5 -168°; C2-N4-N5-C6 -90°; N4-N5-C6-O7 163°; N5-C6-N8-S9 -164°; C6-N8-S9-C10 -65°	5.04
5	C1-C2-N4-N5 -172°; C2-N4-N5-C6 -82°; N4-N5-C6-O7 161°; N5-C6-N8-S9 -175°; C6-N8-S9-C10 -59°	5.05

CC(=O)NNC(=O)N[S@](C)=O:

conformer	shape	relative energy (kcal/mol)
1	C1-C2-N4-N5 -171°; C2-N4-N5-C6 -87°; N4-N5-C6-O7 163°; N5-C6-N8-S9 -162°; C6-N8-S9-C10 -81°	0.00
2	C1-C2-N4-N5 -172°; C2-N4-N5-C6 -84°; N4-N5-C6-O7 162°; N5-C6-N8-S9 -164°; C6-N8-S9-C10 -81°	0.01
3	C1-C2-N4-N5 172°; C2-N4-N5-C6 88°; N4-N5-C6-O7 -160°; N5-C6-N8-S9 -163°; C6-N8-S9-C10 -84°	0.18
4	C1-C2-N4-N5 16°; C2-N4-N5-C6 -108°; N4-N5-C6-O7 -173°; N5-C6-N8-S9 -162°; C6-N8-S9-C10 -84°	1.28
5	C1-C2-N4-N5 -172°; C2-N4-N5-C6 112°; N4-N5-C6-O7 18°; N5-C6-N8-S9 -155°; C6-N8-S9-C10 -85°	1.38

CC(=O)NNC(=O)N[Si](C)(C)C:

conformer	shape	relative energy (kcal/mol)
1	C1-C2-N4-N5 11°; C2-N4-N5-C6 -114°; N4-N5-C6-O7 -166°; N5-C6-N8-Si9 176°; C6-N8-Si9-C10 -60°	0.00
2	C1-C2-N4-N5 173°; C2-N4-N5-C6 -126°; N4-N5-C6-O7 -15°; N5-C6-N8-Si9 178°; C6-N8-Si9-C10 180°	0.31
3	C1-C2-N4-N5 173°; C2-N4-N5-C6 -132°; N4-N5-C6-O7 -12°; N5-C6-N8-Si9 13°; C6-N8-Si9-C10 -64°	1.62

CC(=O)NNC(=O)Nc1ccc(Cl)cc1:

conformer	shape	relative energy (kcal/mol)
1	C1-C2-N4-N5 -167°; C2-N4-N5-C6 -92°; N4-N5-C6-O7 162°; N5-C6-N8-C9 -178°; C6-N8-C9-C10 8°	0.00
2	C1-C2-N4-N5 15°; C2-N4-N5-C6 -119°; N4-N5-C6-O7 -166°; N5-C6-N8-C9 176°; C6-N8-C9-C10 -1°	0.31
3	C1-C2-N4-N5 -164°; C2-N4-N5-C6 64°; N4-N5-C6-O7 20°; N5-C6-N8-C9 -176°; C6-N8-C9-C10 -4°	0.51
4	C1-C2-N4-N5 -175°; C2-N4-N5-C6 128°; N4-N5-C6-O7 14°; N5-C6-N8-C9 -174°; C6-N8-C9-C10 173°; hydrogen bond N5-H···O3 2.08 Å	1.09
5	C1-C2-N4-N5 -172°; C2-N4-N5-C6 119°; N4-N5-C6-O7 15°; N5-C6-N8-C9 -176°; C6-N8-C9-C10 -8°; hydrogen bond N5-H···O3 2.08 Å	1.11

CC(=O)NNC(=O)Nc1ccccc1:

conformer	shape	relative energy (kcal/mol)
1	C1-C2-N4-N5 -170°; C2-N4-N5-C6 -90°; N4-N5-C6-O7 162°; N5-C6-N8-C9 -178°; C6-N8-C9-C10 8°	0.00
2	C1-C2-N4-N5 -14°; C2-N4-N5-C6 119°; N4-N5-C6-O7 165°; N5-C6-N8-C9 -177°; C6-N8-C9-C10 -179°	0.17
3	C1-C2-N4-N5 -172°; C2-N4-N5-C6 120°; N4-N5-C6-O7 15°; N5-C6-N8-C9 -176°; C6-N8-C9-C10 173°; hydrogen bond N5-H···O3 2.09 Å	0.92
4	C1-C2-N4-N5 174°; C2-N4-N5-C6 -135°; N4-N5-C6-O7 -14°; N5-C6-N8-C9 -10°; C6-N8-C9-C10 -132°	1.41
5	C1-C2-N4-N5 178°; C2-N4-N5-C6 85°; N4-N5-C6-O7 138°; N5-C6-N8-C9 178°; C6-N8-C9-C10 170°; hydrogen bond N8-H···O3 1.99 Å	1.68